Heats of reaction, computed (isolated molecules, 298.15 K, from a machine-learned potential, ±4 kJ/mol):

reaction	type	ΔH (kJ/mol)
CC(C)COc1cccc(C#N)c1 + ClCl → CC(C)C(Cl)Oc1cccc(C#N)c1 + Cl	chlorination of a saturated carbon	-132
CC(C)COc1cccc(C#N)c1 + O[N+](=O)[O-] → CC(C)COc1cc(C#N)cc([N+](=O)[O-])c1 + O	nitration of the aromatic ring with nitric acid	-118
CC(C)COc1cccc(C(C)(C)C)c1 + ClCl → CC(C)COc1cccc(C(C)(C)C)c1Cl + Cl	chlorination of the aromatic ring	-101
CC(C)COc1cccc(C(C)(C)C)c1 + C → CC(C)C + Cc1cccc(OCC(C)C)c1	exchange of groups with methane	13
CC(C)COc1cccc(C(C)C)c1 + ClCl → CC(C)COc1cccc(C(C)C)c1Cl + Cl	chlorination of the aromatic ring	-116
CC(C)COc1cccc(C(C)C)c1 + O[N+](=O)[O-] → CC(C)COc1cc(C(C)C)cc([N+](=O)[O-])c1 + O	nitration of the aromatic ring with nitric acid	-131
CC(C)COc1cccc(C(F)(F)F)c1 + ClCl → CC(C)COc1cccc(C(F)(F)F)c1Cl + Cl	chlorination of the aromatic ring	-102
CC(C)COc1cccc(C(F)(F)F)c1 + O[N+](=O)[O-] → CC(C)COc1cc([N+](=O)[O-])cc(C(F)(F)F)c1 + O	nitration of the aromatic ring with nitric acid	-120
CC(C)COc1cccc(CN)c1 + ClCl → CC(C)COc1cccc(CN)c1Cl + Cl	chlorination of the aromatic ring	-120
CC(C)COc1cccc(CN)c1 + O[N+](=O)[O-] → CC(C)COc1cc(CN)cc([N+](=O)[O-])c1 + O	nitration of the aromatic ring with nitric acid	-131
CC(C)COc1cccc(N)c1 + ClCl → CC(C)(Cl)COc1cccc(N)c1 + Cl	chlorination of a saturated carbon	-138
CC(C)COc1cccc(N)c1 + O[N+](=O)[O-] → CC(C)COc1cccc(N)c1[N+](=O)[O-] + O	nitration of the aromatic ring with nitric acid	-115
CC(C)COc1cccc(S(C)(=O)=O)c1 + O[N+](=O)[O-] → CC(C)COc1cc([N+](=O)[O-])cc(S(C)(=O)=O)c1 + O	nitration of the aromatic ring with nitric acid	-118
CC(C)COc1cccc(S(C)(=O)=O)c1 + ClCl → CC(C)COc1cccc(S(=O)(=O)CCl)c1 + Cl	chlorination of a saturated carbon	-98
CC(C)COc1cccc([N+](=O)[O-])c1 + ClCl → CC(C)COc1cc([N+](=O)[O-])ccc1Cl + Cl	chlorination of the aromatic ring	-115
CC(C)COc1cccc([N+](=O)[O-])c1 + ClCl → CC(CCl)COc1cccc([N+](=O)[O-])c1 + Cl	chlorination of a saturated carbon	-120